**Reaction enthalpies from bond strengths, calculated (gas phase, 298.15 K, bond dissociation enthalpies in kcal/mol, ±0.5 kcal/mol)**

CN=CS(C)(=O)=O + [H][H] → C + CS(=O)(=O)C=N: ΔH -15.6 kcal/mol
  broken: C-N in CN=CS(C)(=O)=O 75.4, H-H in [H][H] 104.1
  formed: C-H in C 104.7, N-H in CS(=O)(=O)C=N 90.4

OCCC1CC(O)C1 + O → OO + OCCC1CCC1: ΔH 65.9 kcal/mol
  broken: O-C in OCCC1CC(O)C1 97.4, O-H in O 118.6
  formed: O-O in OO 50.1, C-H in OCCC1CCC1 100.0

CS(=O)(=O)c1nc(Br)co1 + Cl → CS(=O)(=O)c1nc(Br)c(Cl)o1 + [H][H]: ΔH 19.8 kcal/mol
  broken: C-H in CS(=O)(=O)c1nc(Br)co1 123.7, Cl-H in Cl 103.0
  formed: C-Cl in CS(=O)(=O)c1nc(Br)c(Cl)o1 102.8, H-H in [H][H] 104.1